Vibrations, computed (gas phase, harmonic)

CN(C)c1ccc2nccc(/C=N/O)c2c1, C12H13N3O

Harmonic vibrations (cm^-1): 44, 55, 98, 109, 124, 150, 184, 198, 204, 244, 296, 329, 337, 363, 391, 399, 444, 467, 507, 541, 550, 561, 591, 651, 689, 699, 772, 790, 833, 861, 881, 885, 920, 962, 975, 980, 982, 993, 1076, 1086, 1105, 1133, 1157, 1170, 1200, 1251, 1254, 1277, 1300, 1308, 1329, 1373, 1399, 1408, 1448, 1453, 1472, 1484, 1495, 1502, 1512, 1519, 1538, 1554, 1603, 1619, 1662, 1676, 2983, 2994, 3086, 3096, 3112, 3135, 3144, 3167, 3188, 3201, 3224, 3273, 3842
Zero-point energy: 615 kJ/mol
Entropy at 298.15 K (vibrations below 60 cm^-1 counted as 60): 498.8 J/(mol K)
Rotational constants (GHz): 0.654, 0.448, 0.268

CN(C)c1ccc2occ(O)c2c1, C10H11NO2

Harmonic vibrations (cm^-1): 54, 98, 159, 172, 193, 244, 254, 274, 313, 349, 366, 422, 438, 465, 501, 547, 572, 584, 662, 680, 733, 754, 763, 820, 824, 870, 899, 956, 985, 1077, 1079, 1122, 1125, 1150, 1170, 1181, 1218, 1233, 1241, 1296, 1323, 1355, 1379, 1415, 1447, 1475, 1494, 1499, 1506, 1513, 1519, 1542, 1631, 1660, 1669, 2959, 2969, 3087, 3092, 3134, 3154, 3199, 3217, 3226, 3277, 3849
Zero-point energy: 511 kJ/mol
Entropy at 298.15 K (vibrations below 60 cm^-1 counted as 60): 435.7 J/(mol K)
Rotational constants (GHz): 1.633, 0.536, 0.414

CN(C)c1cccc(Br)c1N[C@H]1CC[C@H]2CCCS[C@H]2C1, C17H25BrN2S

Harmonic vibrations (cm^-1): 23, 30, 42, 63, 85, 102, 123, 153, 168, 180, 195, 203, 233, 251, 269, 291, 296, 318, 322, 339, 348, 355, 373, 383, 408, 444, 465, 497, 530, 542, 555, 589, 600, 616, 640, 693, 744, 764, 775, 797, 801, 805, 845, 857, 875, 892, 909, 918, 945, 965, 968, 976, 979, 1002, 1023, 1071, 1075, 1083, 1095, 1107, 1112, 1120, 1124, 1138, 1155, 1165, 1176, 1179, 1190, 1210, 1222, 1241, 1249, 1264, 1267, 1273, 1288, 1306, 1323, 1328, 1333, 1345, 1348, 1357, 1371, 1380, 1388, 1389, 1401, 1413, 1444, 1465, 1473, 1482, 1483, 1488, 1489, 1491, 1491, 1498, 1506, 1508, 1514, 1530, 1549, 1622, 1636, 2973, 2979, 3014, 3017, 3022, 3026, 3028, 3032, 3036, 3038, 3066, 3068, 3075, 3079, 3081, 3081, 3084, 3095, 3104, 3131, 3134, 3193, 3206, 3216, 3474
Zero-point energy: 1047 kJ/mol
Entropy at 298.15 K (vibrations below 60 cm^-1 counted as 60): 612.4 J/(mol K)
Rotational constants (GHz): 0.332, 0.143, 0.115

CN(C)c1cccc(Br)c1N[C@H]1CC[C@H]2CCCS[C@@H]2C1, C17H25BrN2S

Harmonic vibrations (cm^-1): 21, 33, 48, 59, 77, 94, 125, 148, 159, 174, 204, 230, 250, 258, 273, 287, 290, 320, 335, 337, 352, 354, 370, 391, 408, 414, 469, 486, 525, 525, 554, 575, 595, 639, 678, 701, 737, 759, 767, 800, 802, 818, 849, 868, 882, 893, 907, 911, 926, 958, 971, 979, 988, 997, 1033, 1052, 1074, 1078, 1092, 1102, 1115, 1118, 1122, 1135, 1146, 1164, 1179, 1189, 1192, 1206, 1220, 1228, 1249, 1258, 1268, 1268, 1297, 1304, 1321, 1327, 1336, 1344, 1351, 1361, 1377, 1382, 1388, 1394, 1395, 1403, 1444, 1465, 1468, 1480, 1482, 1484, 1488, 1489, 1492, 1494, 1501, 1504, 1514, 1529, 1554, 1624, 1637, 2972, 2979, 2993, 2999, 3007, 3018, 3026, 3027, 3032, 3036, 3057, 3064, 3073, 3077, 3078, 3084, 3085, 3101, 3102, 3124, 3127, 3192, 3204, 3215, 3510
Zero-point energy: 1046 kJ/mol
Entropy at 298.15 K (vibrations below 60 cm^-1 counted as 60): 611.3 J/(mol K)
Rotational constants (GHz): 0.323, 0.175, 0.153